**Tautomers (computed, isolated molecules, 298.15 K, machine-learned potential, ±0.4 kcal/mol)**

| tautomer A | tautomer B | ΔH (A to B) (kcal/mol) | ΔG (A to B) (kcal/mol) |
| --- | --- | --- | --- |
| O=NOCC=C(O)O | O=NOCCC(=O)O | -24.8 | -24.2 |
| COC(=O)C=C(O)OC | COC(=O)CC(=O)OC | -8.7 | -9.9 |
| OC=C1CN(O)CCO1 | O=CC1CN(O)CCO1 | -5.1 | -5.6 |
| CCCNC=CO | CCCNCC=O | -5.9 | -5.4 |
| OB(O)C(O)=C1CC1 | O=C(B(O)O)C1CC1 | -16.9 | -16.6 |
| CCC1CC(=CO)CO1 | CCC1CC(C=O)CO1 | -8.0 | -8.0 |